Computed electron affinities of radicals (isolated molecules, 298.15 K, ±0.02 eV):

radical: anion | electron affinity (eV)
[NH]Cc1cccc(S(=O)(=O)NCO)c1: [NH-]Cc1cccc(S(=O)(=O)NCO)c1 | 1.508
NCc1cccc(S(=O)(=O)[N]CO)c1: NCc1cccc(S(=O)(=O)[N-]CO)c1 | 3.484
N#C[CH]N=CCC=O: N#C[CH-]N=CCC=O | 2.174
N#CCN=C[CH]C=O: N#CCN=C[CH-]C=O | 2.953
O=C1OC([N+](=O)[O-])C[C]1S: O=C1OC([N+](=O)[O-])C[C-]1S | 2.417
O=C1OC([N+](=O)[O-])CC1[S]: O=C1OC([N+](=O)[O-])CC1[S-] | 3.173
C#CN1CCC([N]Cc2cc(S)cnc2C)C1: C#CN1CCC([N-]Cc2cc(S)cnc2C)C1 | 1.762
C#CN1CCC(NCc2cc([S])cnc2C)C1: C#CN1CCC(NCc2cc([S-])cnc2C)C1 | 2.683
CO[CH]C(=O)NCC(=O)OC: CO[CH-]C(=O)NCC(=O)OC | 1.266
COCC(=O)[N]CC(=O)OC: COCC(=O)[N-]CC(=O)OC | 3.076
COCC(=O)N[CH]C(=O)OC: COCC(=O)N[CH-]C(=O)OC | 1.660
[CH2]S(=O)(=O)c1nc(C=O)co1: [CH2-]S(=O)(=O)c1nc(C=O)co1 | 3.028